Calculated positions (Å), a molecule relaxed and distorted. Atoms in the order of the SMILES, hydrogens last

C=C[C@H](OC/C=C/CCO)C(=O)OC

0.780 eV higher:
atom	x (Å)	y (Å)	z (Å)
C1	2.466	2.397	-2.468
C2	2.157	1.183	-2.251
C3	1.573	0.717	-0.892
O4	2.236	-0.434	-0.481
C5	2.081	-0.765	0.846
C6	0.684	-1.216	1.253
C7	-0.063	-0.573	2.079
C8	-1.481	-0.992	2.450
C9	-2.143	-2.024	1.571
O10	-2.498	-1.519	0.317
C11	0.045	0.416	-1.161
O12	-0.373	-0.580	-1.566
O13	-0.621	1.550	-0.951
C14	-2.081	1.443	-1.302
H15	2.359	3.208	-1.747
H16	2.933	2.726	-3.449
H17	2.330	0.355	-2.965
H18	1.668	1.524	-0.178
H19	2.344	0.099	1.470
H20	2.775	-1.600	1.022
H21	0.372	-2.105	0.683
H22	0.312	0.280	2.545
H23	-2.128	-0.138	2.492
H24	-1.455	-1.404	3.510
H25	-1.514	-2.930	1.517
H26	-3.088	-2.379	1.994
H27	-1.683	-1.424	-0.273
H28	-2.416	2.450	-1.153
H29	-2.129	1.116	-2.320
H30	-2.544	0.693	-0.626

Relaxed:
atom	x (Å)	y (Å)	z (Å)
C1	2.490	2.416	-2.470
C2	2.161	1.154	-2.213
C3	1.558	0.701	-0.917
O4	2.249	-0.451	-0.510
C5	2.076	-0.763	0.869
C6	0.694	-1.227	1.200
C7	-0.098	-0.597	2.069
C8	-1.488	-1.008	2.460
C9	-2.145	-2.039	1.559
O10	-2.485	-1.521	0.287
C11	0.074	0.432	-1.161
O12	-0.383	-0.614	-1.552
O13	-0.641	1.535	-0.947
C14	-2.037	1.433	-1.281
H15	2.350	3.195	-1.734
H16	2.905	2.701	-3.426
H17	2.297	0.370	-2.949
H18	1.636	1.496	-0.168
H19	2.336	0.108	1.481
H20	2.803	-1.550	1.062
H21	0.357	-2.109	0.670
H22	0.290	0.292	2.558
H23	-2.126	-0.121	2.484
H24	-1.466	-1.394	3.485
H25	-1.517	-2.929	1.467
H26	-3.084	-2.353	2.011
H27	-1.694	-1.421	-0.256
H28	-2.437	2.430	-1.141
H29	-2.147	1.116	-2.315
H30	-2.528	0.718	-0.626